Conformers, calculated (isolated molecules, atoms numbered as in the SMILES, hydrogens last, machine-learned potential, ±0.4 kJ/mol)

C#CCC(=O)/N=C\c1ccc(C(F)(F)F)cc1:

conformer: shape | energy above the lowest (kJ/mol)
1: C2-C3-C4-O5 -132°; C3-C4-N6-C7 -97°; N6-C7-C8-C9 153°; C10-C11-C12-F13 -75° | 0.0
2: C2-C3-C4-O5 132°; C3-C4-N6-C7 98°; N6-C7-C8-C9 26°; C10-C11-C12-F13 -132° | 0.0
3: C2-C3-C4-O5 9°; C3-C4-N6-C7 89°; N6-C7-C8-C9 20°; C10-C11-C12-F13 110° | 5.5
4: C2-C3-C4-O5 -7°; C3-C4-N6-C7 -86°; N6-C7-C8-C9 155°; C10-C11-C12-F13 22° | 5.6

C=C(C)[SiH2]OCc1ccc(Cl)cc1:

1: C1-C2-Si4-O5 -120°; C2-Si4-O5-C6 57°; Si4-O5-C6-C7 -90°; O5-C6-C7-C8 118° | 0.0
2: C1-C2-Si4-O5 119°; C2-Si4-O5-C6 -50°; Si4-O5-C6-C7 -63°; O5-C6-C7-C8 -62° | 2.7
3: C1-C2-Si4-O5 126°; C2-Si4-O5-C6 -59°; Si4-O5-C6-C7 174°; O5-C6-C7-C8 4° | 4.2
4: C1-C2-Si4-O5 125°; C2-Si4-O5-C6 167°; Si4-O5-C6-C7 -176°; O5-C6-C7-C8 -29° | 6.8
5: C1-C2-Si4-O5 126°; C2-Si4-O5-C6 146°; Si4-O5-C6-C7 -82°; O5-C6-C7-C8 131° | 7.1

NC(=O)Nc1cnnnc1C(=O)[C@@H]1CCCN1:

1: H18-N1-C2-O3 -12°; N1-C2-N4-C5 179°; C2-N4-C5-C6 2°; N9-C10-C11-O12 -176°; C10-C11-C13-C14 -178°; hydrogen bond N4-H···O12 1.83 Å | 0.0
2: H18-N1-C2-O3 -12°; N1-C2-N4-C5 180°; C2-N4-C5-C6 3°; N9-C10-C11-O12 175°; C10-C11-C13-C14 -68°; hydrogen bond N4-H···O12 1.83 Å | 0.1
3: H18-N1-C2-O3 -161°; N1-C2-N4-C5 -180°; C2-N4-C5-C6 3°; N9-C10-C11-O12 -179°; C10-C11-C13-C14 -74°; hydrogen bond N4-H···O12 1.84 Å; hydrogen bond N17-H···O12 2.18 Å | 0.2
4: H18-N1-C2-O3 12°; N1-C2-N4-C5 -180°; C2-N4-C5-C6 -1°; N9-C10-C11-O12 -175°; C10-C11-C13-C14 -177°; hydrogen bond N4-H···O12 1.84 Å | 3.3

CC(C)/C(Cc1ccccc1)=N/O:

1: C1-C2-C4-C5 159°; C2-C4-C5-C6 -78°; C4-C5-C6-C7 119°; C4-N12-O13-H28 178° | 0.0
2: C1-C2-C4-C5 55°; C2-C4-C5-C6 -89°; C4-C5-C6-C7 -45°; C4-N12-O13-H28 177° | 0.0
3: C1-C2-C4-C5 -59°; C2-C4-C5-C6 91°; C4-C5-C6-C7 42°; C4-N12-O13-H28 -176° | 1.3

C#C/C=C(\C)CC#N:

1: C3-C4-C6-C7 0° | 0.0
2: C3-C4-C6-C7 121° | 1.7

CC(C)(O)CC(=O)O:

1: C1-C2-O4-H15 -66°; C1-C2-C5-C6 63°; C2-C5-C6-O7 23°; C5-C6-O8-H18 -177°; hydrogen bond O4-H···O7 2.04 Å | 0.0
2: C1-C2-O4-H15 171°; C1-C2-C5-C6 172°; C2-C5-C6-O7 -121°; C5-C6-O8-H18 -179° | 7.8
3: C1-C2-O4-H15 -51°; C1-C2-C5-C6 -54°; C2-C5-C6-O7 134°; C5-C6-O8-H18 6°; hydrogen bond O8-H···O4 1.81 Å | 10.6
4: C1-C2-O4-H15 60°; C1-C2-C5-C6 -63°; C2-C5-C6-O7 1°; C5-C6-O8-H18 -180° | 11.2
5: C1-C2-O4-H15 -49°; C1-C2-C5-C6 -67°; C2-C5-C6-O7 76°; C5-C6-O8-H18 179° | 14.3